**Computed vibrations of C(#C[C@@H]1CCCCC[C@H]2CC[C@H]21)Cc1cccnc1, C18H23N (gas phase, harmonic)**

Vibrational wavenumbers, cm⁻¹: 7, 18, 26, 61, 86, 110, 142, 174, 196, 211, 222, 261, 264, 292, 298, 358, 379, 406, 417, 449, 454, 467, 503, 516, 532, 614, 648, 649, 724, 746, 767, 785, 793, 814, 828, 838, 886, 900, 914, 924, 953, 957, 964, 974, 988, 1007, 1007, 1016, 1041, 1044, 1055, 1062, 1095, 1103, 1125, 1132, 1146, 1149, 1175, 1179, 1196, 1205, 1235, 1238, 1238, 1242, 1254, 1268, 1269, 1274, 1282, 1299, 1311, 1319, 1327, 1333, 1340, 1373, 1376, 1378, 1391, 1396, 1402, 1412, 1457, 1475, 1486, 1487, 1489, 1493, 1506, 1506, 1509, 1514, 1623, 1641, 2307, 3012, 3018, 3024, 3025, 3028, 3029, 3033, 3037, 3048, 3054, 3058, 3064, 3069, 3071, 3072, 3077, 3082, 3109, 3128, 3148, 3177, 3190, 3208
Zero-point energy: 232.2 kcal/mol
Entropy at 298.15 K (vibrations below 60 cm^-1 counted as 60): 556.2 J/(mol K)
Rotational constants (GHz): 0.912, 0.155, 0.139